Reaction enthalpies from bond strengths (calculated, gas phase, 298.15 K, bond dissociation enthalpies in kcal/mol, ±0.6 kcal/mol)

O=Cc1ccc2c(O)c[nH]c2c1 + O → O=CO + Oc1c[nH]c2ccccc12: ΔH -2.8 kcal/mol
  broken: C-C in O=Cc1ccc2c(O)c[nH]c2c1 100.8, O-H in O 118.6
  formed: C-O in O=CO 109.2, C-H in Oc1c[nH]c2ccccc12 113.0